Calculated positions (Å) and forces (eV/Å, ±0.009), distorted molecules. Atoms in the order of the SMILES, hydrogens last

CS(=O)(=O)[C@@H]1C[C@@H]1c1ccco1:

Energy above the relaxed shape: 0.165 eV

atom x y z Fx Fy Fz
C1 0.396 -0.401 -2.440 0.008 0.006 -0.014
S2 -0.140 -1.611 -1.276 -0.039 -0.017 0.005
O3 0.065 -2.906 -1.857 0.001 0.017 0.006
O4 -1.440 -1.233 -0.802 0.012 -0.002 -0.023
C5 1.005 -1.459 0.048 -0.090 -0.011 0.037
C6 0.478 -1.658 1.441 -2.535 -0.248 0.171
C7 0.983 -0.309 1.039 -0.047 0.009 0.020
C8 0.051 0.821 0.945 0.016 0.018 -0.015
C9 -1.109 1.124 1.576 -0.014 -0.018 0.013
C10 -1.522 2.399 1.074 -0.009 0.031 -0.012
C11 -0.577 2.776 0.181 -0.013 -0.008 0.016
O12 0.397 1.827 0.086 -0.001 -0.003 0.007
H13 0.345 0.582 -1.980 -0.003 0.002 0.004
H14 -0.289 -0.475 -3.281 0.004 -0.003 -0.004
H15 1.408 -0.642 -2.756 -0.010 -0.001 0.006
H16 1.967 -1.878 -0.206 0.021 -0.017 -0.002
H17 -0.700 -1.775 1.525 2.765 0.275 -0.217
H18 1.069 -2.259 2.113 -0.072 -0.018 0.015
H19 1.976 -0.044 1.384 -0.021 -0.008 0.004
H20 -1.616 0.508 2.297 0.005 0.007 -0.012
H21 -2.403 2.956 1.342 0.019 -0.012 -0.007
H22 -0.450 3.642 -0.441 0.004 -0.002 0.003

O=C(/C=C/c1ccco1)OCc1ccccc1:

Energy above the relaxed shape: 0.601 eV

atom x y z Fx Fy Fz
O1 0.701 1.265 1.153 -0.508 1.134 1.676
C2 0.797 0.805 0.064 -0.293 -0.429 -1.438
C3 -0.016 1.209 -1.136 3.216 -3.200 -0.798
C4 -0.875 2.156 -1.009 -2.562 2.099 -0.425
C5 -1.713 2.610 -2.098 -0.829 0.488 -0.075
C6 -2.678 3.583 -2.111 0.304 -0.588 -1.802
C7 -3.168 3.643 -3.500 -0.215 0.883 2.310
C8 -2.501 2.735 -4.174 1.953 -2.420 0.516
O9 -1.615 2.027 -3.328 -0.404 0.956 -0.534
O10 1.655 -0.164 -0.218 0.383 -0.825 -1.075
C11 2.465 -0.675 0.860 -0.358 1.150 0.195
C12 1.785 -1.766 1.587 -1.167 0.527 1.006
C13 1.853 -3.047 1.105 -1.595 -1.445 2.707
C14 1.195 -4.107 1.828 0.741 1.138 -1.190
C15 0.448 -3.814 2.941 0.277 -0.420 0.187
C16 0.393 -2.514 3.417 -0.781 0.795 0.187
C17 0.987 -1.479 2.745 1.398 0.678 -1.069
H18 0.193 0.692 -2.119 -0.309 0.654 1.366
H19 -1.053 2.628 -0.059 0.091 0.093 0.211
H20 -2.967 4.200 -1.306 -0.221 0.418 0.605
H21 -3.934 4.269 -3.876 -0.417 0.473 -0.234
H22 -2.476 2.343 -5.159 -0.213 0.061 -0.562
H23 2.702 0.182 1.495 0.086 -0.305 0.102
H24 3.341 -1.047 0.388 0.717 -0.166 -0.456
H25 2.430 -3.302 0.290 1.125 -0.318 -1.707
H26 1.295 -5.123 1.485 -0.045 -0.100 -0.095
H27 -0.040 -4.612 3.472 -0.147 -0.100 0.144
H28 -0.209 -2.246 4.266 -0.125 -0.254 0.357
H29 0.934 -0.417 3.064 -0.101 -0.980 -0.109